**Computed geometry (isolated molecules, Å, at the energy minimum)**

27
C8H15N3O
C 0.5538 -0.2433 -0.9597
H 0.2147 -1.9341 0.2760
H -1.4706 0.1861 -1.6421
C -0.6013 -0.3930 -1.9449
H -0.3800 1.3786 1.9707
H -0.3066 -0.0555 -2.9365
H 1.5572 -2.0117 -1.6766
C -1.2200 1.0382 1.3618
N 1.1702 3.2890 -1.0567
C 0.9166 1.2029 -0.8366
H -1.1967 -2.3213 2.1878
O 1.8128 1.5746 0.0685
N 1.9383 2.9818 -0.1245
H 2.1073 -0.5247 -2.4590
H 1.0375 -0.6298 1.1065
C -1.2641 -1.2483 2.3674
H -2.2256 -1.0418 2.8360
H -2.1362 1.2456 1.9142
C 1.7954 -0.9618 -1.5107
H -0.8834 -1.4445 -2.0023
N 0.4916 2.1980 -1.5552
H -0.4809 -0.9766 3.0776
C 0.2173 -0.8495 0.4164
C -1.1058 -0.4552 1.0741
H -1.9209 -0.7404 0.4037
H 2.6259 -0.9010 -0.8087
H -1.2467 1.6377 0.4527
SMILES: CC(C)CC(C)(C)c1nnno1

41
C14H17F3N4O2S
F -1.6054 -4.0027 -0.7813
C 1.5576 -0.3906 -3.1738
H 1.3323 -0.8435 -1.1074
H -1.9647 1.9019 -0.7272
C -2.0883 -1.8583 4.7283
H 1.9984 1.7749 0.9560
C 1.1978 2.4028 0.5745
N -1.5203 -0.7153 4.3448
H 2.2913 -1.1752 -3.3548
C -1.6870 -1.6437 2.1816
H 0.7552 1.9812 -2.0983
H 0.7972 2.9749 1.4128
N -0.6544 4.6170 -1.6357
H -1.5267 2.7674 0.7416
C 1.5735 0.0381 -1.7081
C 0.0967 1.5823 -0.1036
C -1.5711 -1.5719 0.6830
C -1.1667 2.4614 -0.2416
H 0.5978 -0.3144 0.7877
N -2.4586 -2.8753 3.9523
H 3.7132 -0.2269 -1.6749
C -0.8966 3.6674 -1.0224
H -2.2774 -1.9835 5.7847
H -2.4936 -1.9296 0.2316
H -0.4312 0.6998 -1.9736
H 3.1179 0.6309 -0.2672
N -2.2593 -2.7435 2.6454
F 0.4913 -3.6781 -1.1543
C -0.2484 0.3731 0.7681
C -0.6486 -3.0835 -0.8642
H 1.6240 3.1107 -0.1341
O -0.4833 -2.4179 0.3004
S -0.5608 0.8755 2.5037
H 3.2091 1.4551 -1.8232
H 1.8050 0.4555 -3.8180
F -0.9764 -2.2700 -1.8710
C 2.9790 0.5046 -1.3378
C -1.2980 -0.6051 3.0416
O -1.3782 -0.2757 0.2210
C 0.4794 1.0954 -1.5179
H 0.5785 -0.7654 -3.4686
SMILES: CC(C)C[C@@](C)(CC#N)[C@@H]1O[C@@H](OC(F)(F)F)c2nncnc2S1

41
C14H17F3N4O2S
N 1.0941 -2.5938 1.8406
C 0.7039 -1.5106 1.9531
H -4.7673 0.6171 1.9922
H -4.5129 0.1398 0.3151
C -4.0130 0.5071 1.2132
C -0.5868 0.2560 0.7392
H 2.8012 -0.8833 -0.6943
C -0.9107 1.7435 0.8511
C 0.3420 -0.0116 -0.4523
H -2.8179 -2.5419 2.3196
H -4.3573 -1.7493 2.6749
F 3.8465 0.4900 1.4183
C 1.0152 0.4003 -3.0074
H -2.4861 -0.1099 2.5745
O 3.7201 0.9567 -0.7622
O 1.5444 0.6860 -0.2589
H 1.0511 0.5290 2.1387
H 1.8513 0.5023 -6.1185
C 2.3087 0.2026 -2.4908
C 1.9530 0.3938 -5.0484
N 3.1779 0.1167 -4.6102
H -3.6122 1.4941 0.9916
F 5.4696 1.4607 0.3859
C -2.9310 -0.4785 1.6458
C 2.6035 0.1473 -1.0086
H 0.0060 2.3313 0.8534
H -1.4919 -1.6703 0.5597
C -1.8328 -0.6309 0.5790
C 4.5114 0.5682 0.2630
F 5.0575 -0.6262 0.0494
H -1.5275 2.0773 0.0188
H -2.2811 -0.4433 -0.4008
H -1.4496 1.9423 1.7767
C 0.2007 -0.1390 2.0110
N 0.8468 0.5266 -4.3158
S -0.4298 0.4899 -2.0366
H 0.5403 -1.0867 -0.5209
H -3.9859 -2.2603 1.0289
H -0.4399 -0.0385 2.8856
C -3.5578 -1.8377 1.9398
N 3.3462 0.0335 -3.2933
SMILES: CC(C)C[C@@](C)(CC#N)[C@@H]1O[C@H](OC(F)(F)F)c2nncnc2S1

45
C14H27NO2S
H -1.4764 -0.0004 1.3600
O -3.6916 -1.6940 -1.9029
H -3.8439 -0.4105 1.0548
C -0.7163 -0.7771 1.4736
C 0.4086 1.0729 -3.0724
C 1.6649 0.4690 -0.8370
H 2.4013 -0.2532 -0.5091
H 1.6702 -0.9184 4.0170
C -1.4004 -1.8189 -0.7392
C 1.2440 2.8712 -1.5185
H -0.4516 0.9151 -0.5347
H -0.3710 1.7898 2.4574
H 0.5400 0.6567 -4.0718
C 0.8461 0.0468 -2.0380
H 1.6799 3.8694 -1.4679
H 0.4450 -3.1384 0.6318
C -0.0923 0.9951 3.1502
H -1.0872 -1.9568 -1.7756
H -4.6007 -1.7355 0.3574
C 1.1790 2.3875 -2.9621
C 2.0857 1.9126 -0.6790
H 0.6794 1.3792 3.8179
C -0.2531 -1.1714 0.0608
H 0.2316 2.9503 -1.1136
H 0.7111 3.1391 -3.5989
C 0.2258 0.0804 -0.6660
H -1.2108 -1.6303 1.9479
H 2.0535 2.1960 0.3765
H 0.0381 -1.5847 4.0522
H 1.7005 -1.9037 0.6834
H 3.1269 2.0063 -0.9998
S -2.9583 -0.9768 -0.9071
C 0.8308 -2.2500 0.1302
H -0.9687 0.7542 3.7560
O -2.7403 0.4323 -1.0231
C 0.3917 -0.2410 2.3996
H 1.2419 0.0598 1.7825
H 2.2001 2.2460 -3.3288
N -3.7240 -1.2628 0.5268
C 0.8609 -1.2994 3.3933
H 1.2144 -2.2013 2.8958
H 1.1597 -2.5451 -0.8672
H -0.6590 1.2722 -2.9533
H 1.0816 -0.9373 -2.4256
H -1.6668 -2.7951 -0.3332
SMILES: CC(C)C[C@@](C)(CS(N)(=O)=O)[C@H]1[C@@H]2CCCC[C@@H]21

54
C16H30N4O2S2
C -0.9336 -0.7825 0.1700
S -3.3087 0.8351 -0.0795
H -4.0012 0.9292 -2.9643
H 0.3970 1.6393 -1.9088
C -2.3200 -0.6473 -0.4882
H 0.8180 0.8021 1.7501
H -2.9432 -1.4916 -0.1938
H -0.5195 0.2180 -2.2915
O 4.8492 0.2732 1.8004
H -1.6929 3.5511 -0.6715
H -0.4900 -3.1295 3.2205
H 0.6575 -2.2451 -0.0024
H 2.7377 1.5979 -1.4681
H -2.2368 -0.6825 -1.5736
C 2.8735 0.5213 -1.5828
H -1.3448 0.0883 2.1062
H -1.1951 -1.8855 4.2531
H 1.6291 0.0193 -3.2421
C 1.1380 0.7270 0.7137
N 2.1652 -0.3163 0.6368
H 3.8036 -1.0317 -0.4012
N -3.3979 1.6760 -2.6709
H -0.3132 -2.0741 -1.4703
H -3.2639 -0.5830 3.4097
C 0.3073 0.5747 -1.6734
H -0.0723 -1.1160 2.0868
O 4.0833 2.3056 0.5797
H -3.9156 -0.9022 1.8081
H 6.0726 1.7266 -0.8036
H 6.6020 0.3795 0.0480
C 1.5979 -0.0985 -2.1574
C -3.3941 -1.3558 2.6499
C -1.0690 -0.8915 1.7017
S 4.5182 0.9410 0.5762
N 5.8267 0.8250 -0.4211
C -0.3504 -2.0897 -0.3808
C -2.2109 3.0703 -1.4816
H -0.7321 1.3127 0.0181
H -1.8771 4.3379 -3.3014
C -2.9313 1.8938 -1.4147
C -0.0720 0.4635 -0.1866
C -2.0412 -1.9475 2.2640
H -0.9693 -2.9401 -0.0932
H -2.2116 -2.7217 1.5114
H -2.0993 -3.3613 3.9139
C 3.2738 -0.0882 -0.2466
H 2.5022 -0.5811 1.5517
H 3.7068 0.3792 -2.2705
H 1.5920 -1.1700 -1.9601
H -4.0456 -2.1258 3.0641
C -1.4205 -2.6253 3.4822
H 1.5475 1.7088 0.4607
N -3.0232 2.6164 -3.5500
C -2.3030 3.4710 -2.8267
SMILES: CC(C)C[C@@](C)(CSc1ccn[nH]1)[C@@H]1CCC[C@@H](S(N)(=O)=O)NC1